(AlN)6 clusters (±0.05 eV), computed:

| isomer | shape | neighbours per atom | relative energy (eV) |
| --- | --- | --- | --- |
| A | compact | 3.0 | 0.0 |
| B | compact | 3.3 | 1.2 |
| C | long | 2.3 | 1.9 |
| D | long | 2.7 | 2.5 |
| E | compact | 2.3 | 2.7 |
| F | flat | 2.2 | 2.7 |
| G | compact | 2.7 | 2.7 |

Isomer A (Å):
N -1.491 -1.470 -0.347
Al 0.260 -1.757 -1.051
Al -0.554 -0.818 1.054
N 1.161 -1.429 0.480
Al -1.538 -0.208 -1.639
N 0.060 -0.745 -2.535
N -0.056 0.875 1.446
N -1.158 1.558 -1.569
Al -0.256 1.886 -0.038
Al 1.541 0.336 0.549
Al 0.557 0.947 -2.144
N 1.495 1.599 -0.743

Neighbours:
Al: 6 with 3 N
N: 6 with 3 Al

Isomer B (Å):
12
Al6N6
Al      0.177      0.108      0.163
N       0.005     -0.177      1.926
Al      0.337      0.062      3.674
N      -0.004      1.949      0.090
Al      0.094      1.914      1.949
N       0.166      1.902      3.809
N       2.016     -0.015     -0.027
Al      2.087     -0.029      1.833
N       2.185     -0.063      3.692
Al      1.845      1.824      0.109
N       2.177      2.064      1.856
Al      2.005      1.779      3.619

Neighbours:
Al: 4 with 3 N, 2 with 4 N
N: 4 with 3 Al, 2 with 4 Al

Isomer C (Å):
N (3.19, 0.74, 1.05); N (2.15, 4.71, 0.85); Al (4.29, 0.40, 2.41); Al (3.21, 0.30, -0.76); N (-0.23, 1.46, 0.84); N (-1.94, 0.91, -1.21); Al (-1.99, 1.35, 0.60); Al (1.53, 1.37, 0.71); N (1.59, 0.94, -1.15); Al (-0.16, 0.98, -1.00); N (1.98, 3.63, 0.83); Al (-3.15, 0.57, -2.48)

Neighbours:
Al: 2 with 1 N, 2 with 2 N, 1 with 4 N, 1 with 3 N
N: 4 with 3 Al, 1 with 1 N, 1 with 1 Al and 1 N

---

(BeCl2)4 clusters (machine-learned potential, ±0.5 kcal/mol):

| isomer | shape | neighbours per atom | relative energy (kcal/mol) |
| --- | --- | --- | --- |
| A | long | 2.3 | 0 |
| B | compact | 2.2 | 11 |
| C | flattened | 2.2 | 13 |

Isomer A (Å):
Be (-0.86, 0.88, 0.60); Cl (-3.75, 3.53, 2.58); Cl (1.99, -0.43, -2.20); Cl (-1.16, -0.42, -0.91); Be (2.48, -2.29, -1.73); Cl (3.67, -3.41, -2.54); Cl (-1.39, 2.79, 0.20); Cl (1.11, 0.60, 0.93); Be (-2.54, 2.44, 1.77); Be (0.81, -0.71, -0.58); Cl (-2.05, 0.57, 2.21); Cl (1.33, -2.62, -0.15)

Neighbours:
Be: 2 with 4 Cl, 2 with 3 Cl
Cl: 6 with 2 Be, 2 with 1 Be

Isomer B (Å):
atom,x,y,z
Cl,-0.524,1.240,-1.471
Cl,1.655,3.365,3.437
Be,0.326,-0.305,-2.345
Cl,-1.666,-0.667,0.994
Cl,-1.077,2.552,1.525
Cl,0.982,-0.238,-4.043
Be,0.768,2.347,2.222
Cl,1.387,0.732,1.251
Cl,-1.427,-3.957,0.591
Be,-0.501,0.902,0.514
Be,-0.918,-2.270,0.131
Cl,0.464,-1.965,-1.263

Neighbours:
Be: 3 with 3 Cl, 1 with 4 Cl
Cl: 5 with 2 Be, 3 with 1 Be

Isomer C (Å):
12
Be4Cl8
Cl      0.949      2.517     -2.960
Be     -1.136      1.837      0.694
Cl      0.578     -0.477     -1.569
Be      2.929      2.491     -3.047
Cl      4.035      3.279     -4.254
Cl      0.712     -2.577      1.046
Cl     -2.417      3.125      0.804
Be      0.006     -1.115      0.222
Cl      0.790      2.215      0.394
Cl     -1.517     -0.084      0.968
Cl      3.382      1.374     -1.475
Be      1.364      1.365     -1.347

Neighbours:
Be: 3 with 3 Cl, 1 with 4 Cl
Cl: 5 with 2 Be, 3 with 1 Be

---

(BeS)2 clusters (±0.5 kcal/mol):

| isomer | shape | neighbours per atom | relative energy (kcal/mol) |
| --- | --- | --- | --- |
| A | flat | 2.0 | 0 |
| B | flat | 1.5 | 66 |
| C | flat | 1.5 | 83 |
| D | round | 2.5 | 93 |
| E | flat | 1.5 | 133 |

Isomer A (Å):
Be (2.31, -0.56, 0.18); S (3.30, 0.62, 1.30); Be (1.58, 1.16, 0.66); S (0.59, -0.03, -0.46)

Neighbours:
Be: 2 with 2 S
S: 2 with 2 Be

Isomer B (Å):
Be (0.09, 0.05, 0.92); S (-0.74, 1.08, 2.28); Be (-0.06, -0.07, 3.60); S (0.62, -1.23, 4.94)

Neighbours:
Be: 1 with 1 S, 1 with 2 S
S: 1 with 2 Be, 1 with 1 Be

Isomer C (Å):
4
Be2S2
Be     -1.277     -0.488      0.011
S       0.627      0.697     -1.691
Be      0.099      0.924      0.137
S      -0.879     -0.845     -1.828

Neighbours:
Be: 2 with 1 S
S: 2 with 1 Be and 1 S

---

(CdSe)4 clusters (±0.5 kcal/mol):

| isomer | shape | neighbours per atom | relative energy (kcal/mol) |
| --- | --- | --- | --- |
| A | flattened | 2.0 | 0 |
| B | round | 3.0 | 10 |
| C | flattened | 2.0 | 36 |
| D | flattened | 2.2 | 38 |
| E | flattened | 2.0 | 40 |

Isomer A (Å):
Se 4.773 1.213 0.064
Cd 2.641 2.391 0.178
Cd -0.470 1.562 1.356
Se 3.133 -1.891 3.449
Cd 3.970 -0.346 1.757
Cd 0.859 -1.176 2.937
Se -1.401 -0.434 2.402
Se 0.496 3.542 0.310

Neighbours:
Cd: 4 with 2 Se
Se: 4 with 2 Cd

Isomer B (Å):
atom,x,y,z
Cd,0.249,0.223,0.255
Se,-0.120,-0.155,2.847
Se,-0.162,2.807,-0.134
Cd,0.243,2.436,2.454
Se,2.838,-0.139,-0.142
Cd,2.464,0.249,2.448
Cd,2.432,2.448,0.236
Se,2.830,2.840,2.821

Neighbours:
Cd: 4 with 3 Se
Se: 4 with 3 Cd

Isomer C (Å):
8
Cd4Se4
Cd      1.976     -0.051      1.276
Cd     -1.468      1.181      1.203
Se      1.558      1.359      3.280
Se     -0.271     -2.442     -2.489
Cd     -1.927     -1.431     -1.001
Se      0.459      2.661      1.587
Se     -3.323     -0.312      0.668
Cd      1.265     -1.409     -0.845

Neighbours:
Cd: 3 with 2 Se, 1 with 1 Se
Se: 2 with 2 Cd, 1 with 1 Cd and 1 Se, 1 with 2 Cd and 1 Se

---

(PbS)6 clusters (±0.5 kcal/mol):

isomer  shape    neighbours per atom  relative energy (kcal/mol)
A       long     3.3                  0
B       compact  3.2                  2
C       compact  3.0                  7
D       compact  3.3                  10
E       long     2.8                  12
F       compact  3.0                  16

Isomer A (Å):
atom,x,y,z
S,-3.725,3.051,0.582
Pb,-4.513,0.275,0.686
Pb,-1.569,2.525,1.943
S,-3.062,-0.138,-1.575
S,-0.223,2.195,-0.260
Pb,-2.401,2.621,-1.618
S,-5.064,-2.564,0.738
Pb,-0.773,-0.645,-0.199
Pb,-2.892,-2.989,2.106
S,-1.558,-3.421,-0.088
S,-2.225,-0.233,2.062
Pb,-3.709,-2.898,-1.458

Neighbours:
Pb: 4 with 3 S, 2 with 4 S
S: 4 with 3 Pb, 2 with 4 Pb

Isomer B (Å):
atom,x,y,z
Pb,1.140,-0.890,1.477
S,2.463,1.683,1.031
Pb,-2.753,-1.590,1.615
S,-0.489,2.805,-1.018
S,-2.927,-0.827,-0.957
S,1.234,-1.001,-1.147
Pb,-0.913,-2.512,-1.448
Pb,1.815,1.550,-1.523
Pb,-2.594,1.599,-0.010
Pb,0.327,2.980,1.539
S,-1.105,0.630,2.032
S,-0.754,-3.093,1.120

Neighbours:
Pb: 5 with 3 S, 1 with 4 S
S: 5 with 3 Pb, 1 with 4 Pb

Isomer C (Å):
S -2.217 -2.175 -0.546
Pb 0.351 -2.643 -1.164
Pb -1.476 -1.974 1.986
S 1.112 -1.964 1.278
Pb -2.248 -0.343 -2.457
S 0.417 -0.500 -2.716
S -1.356 0.587 2.641
S -2.045 2.059 -1.362
Pb -1.296 2.730 1.087
Pb 1.310 0.434 2.382
Pb 0.545 2.061 -2.060
S 1.275 2.271 0.476

Neighbours:
Pb: 6 with 3 S
S: 6 with 3 Pb

---

(RbF)4 clusters (±0.05 eV):

| isomer | shape | neighbours per atom | relative energy (eV) |
| --- | --- | --- | --- |
| A | round | 3.0 | 0.0 |
| B | long | 2.5 | 0.9 |
| C | long | 2.8 | 1.0 |
| D | compact | 2.8 | 1.1 |
| E | flattened | 2.5 | 1.2 |

Isomer A (Å):
atom,x,y,z
Rb,3.309,-0.294,-1.442
Rb,-0.388,-0.150,-2.363
F,1.668,1.416,-2.479
Rb,0.651,-0.856,1.236
F,1.206,-1.766,-1.122
Rb,1.156,2.622,-0.248
F,-0.764,0.901,-0.030
F,2.618,0.770,0.814

Neighbours:
F: 4 with 3 Rb
Rb: 4 with 3 F

Isomer B (Å):
Rb (3.82, 0.94, 0.51); Rb (-1.02, 1.73, -0.75); Rb (0.65, -0.63, 1.83); F (3.18, -0.93, 1.91); Rb (-3.68, -0.96, -0.79); F (-3.08, 1.01, -2.08); F (-1.67, -0.47, 0.63); F (1.37, 1.42, 0.27)

Neighbours:
F: 2 with 2 Rb, 2 with 3 Rb
Rb: 2 with 2 F, 2 with 3 F

Isomer C (Å):
8
Rb4F4
Rb      1.846     -0.532      0.272
Rb     -1.195     -0.819      2.600
F      -0.628     -1.405      0.275
Rb      1.008      2.627     -3.546
F      -1.183      2.911     -2.536
F       1.569      0.979     -1.743
Rb     -0.890      1.272     -0.593
F       0.380      0.937      1.885

Neighbours:
F: 3 with 3 Rb, 1 with 2 Rb
Rb: 2 with 2 F, 1 with 3 F, 1 with 4 F